**Conformers of COC(=O)c1cccc(S(=O)(=O)NCC(=O)O)c1, calculated (gas phase, atoms numbered as in the SMILES, hydrogens last, from a machine-learned potential, ±0.1 kcal/mol)**

conformer,shape,relative energy (kcal/mol)
1,C1-O2-C3-O4 0°; O2-C3-C5-C6 179°; C8-C9-S10-O11 -28°; C9-S10-N13-C14 61°; S10-N13-C14-C15 -95°,0.00
2,C1-O2-C3-O4 0°; O2-C3-C5-C6 178°; C8-C9-S10-O11 -33°; C9-S10-N13-C14 88°; S10-N13-C14-C15 154°,1.63
3,C1-O2-C3-O4 0°; O2-C3-C5-C6 178°; C8-C9-S10-O11 -10°; C9-S10-N13-C14 -90°; S10-N13-C14-C15 -83°,2.11
4,C1-O2-C3-O4 0°; O2-C3-C5-C6 11°; C8-C9-S10-O11 -4°; C9-S10-N13-C14 -57°; S10-N13-C14-C15 88°,2.20
5,C1-O2-C3-O4 0°; O2-C3-C5-C6 -2°; C8-C9-S10-O11 169°; C9-S10-N13-C14 -89°; S10-N13-C14-C15 -86°,2.35